Bond lengths and angles, computed (isolated molecules, atoms numbered as in the SMILES, hydrogens last)

COC(=O)[C@@H](Sc1ncsn1)c1nc[nH]n1:

| bond | length (Å) |
| --- | --- |
| C1-O2 | 1.432 |
| O2-C3 | 1.340 |
| C3=O4 | 1.197 |
| C3-C5 | 1.526 |
| C5-S6 | 1.806 |
| S6-C7 | 1.742 |
| C7:N8 | 1.372 |
| N8:C9 | 1.305 |
| C9:S10 | 1.704 |
| S10:N11 | 1.649 |
| C5-C12 | 1.491 |
| C12:N13 | 1.362 |
| N13:C14 | 1.316 |
| C14:N15 | 1.342 |
| N15:N16 | 1.350 |
| N11:C7 | 1.314 |
| N16:C12 | 1.321 |

| angle | value (degrees) |
| --- | --- |
| C1-O2-C3 | 114.1 |
| O2-C3-O4 | 124.7 |
| O2-C3-C5 | 108.9 |
| O4-C3-C5 | 126.5 |
| C3-C5-S6 | 112.2 |
| C3-C5-C12 | 110.6 |
| S6-C5-C12 | 108.5 |
| C5-S6-C7 | 98.5 |
| S6-C7-N8 | 116.7 |
| S6-C7-N11 | 123.4 |
| N8-C7-N11 | 119.9 |
| C7-N8-C9 | 107.6 |
| N8-C9-S10 | 112.8 |
| C9-S10-N11 | 92.5 |

COP(OC)OC[SiH3]:

| bond | length (Å) |
| --- | --- |
| C1-O2 | 1.425 |
| O2-P3 | 1.620 |
| P3-O4 | 1.601 |
| O4-C5 | 1.433 |
| P3-O6 | 1.643 |
| O6-C7 | 1.439 |
| C7-Si8 | 1.879 |

| angle | value (degrees) |
| --- | --- |
| C1-O2-P3 | 116.6 |
| O2-P3-O4 | 98.6 |
| O2-P3-O6 | 96.1 |
| O4-P3-O6 | 103.0 |
| P3-O4-C5 | 121.6 |
| P3-O6-C7 | 115.5 |
| O6-C7-Si8 | 107.2 |

O=C(O/C=N/[C@@H]1CCC[C@@H]2CCC[C@@H]21)c1cccnc1:

| bond | length (Å) |
| --- | --- |
| O1=C2 | 1.203 |
| C2-O3 | 1.359 |
| O3-C4 | 1.379 |
| C4=N5 | 1.253 |
| N5-C6 | 1.457 |
| C6-C7 | 1.525 |
| C7-C8 | 1.524 |
| C8-C9 | 1.524 |
| C9-C10 | 1.528 |
| C10-C11 | 1.528 |
| C11-C12 | 1.542 |
| C12-C13 | 1.547 |
| C13-C14 | 1.538 |
| C2-C15 | 1.481 |
| C15:C16 | 1.392 |
| C16:C17 | 1.384 |
| C17:C18 | 1.392 |
| C18:N19 | 1.335 |
| N19:C20 | 1.334 |
| C14-C6 | 1.528 |
| C20:C15 | 1.395 |
| C14-C10 | 1.535 |

| angle | value (degrees) |
| --- | --- |
| O1-C2-O3 | 124.2 |
| O1-C2-C15 | 124.5 |
| O3-C2-C15 | 111.3 |
| C2-O3-C4 | 117.3 |
| O3-C4-N5 | 117.6 |
| C4-N5-C6 | 116.3 |
| N5-C6-C7 | 109.3 |
| N5-C6-C14 | 109.3 |
| C7-C6-C14 | 112.4 |
| C6-C7-C8 | 110.7 |
| C7-C8-C9 | 110.4 |
| C8-C9-C10 | 111.5 |
| C9-C10-C11 | 112.0 |
| C9-C10-C14 | 111.5 |

O=C(O/C=N/[C@@H]1CCC[C@H]2CCC[C@H]21)c1cccnc1:

| bond | length (Å) |
| --- | --- |
| O1=C2 | 1.203 |
| C2-O3 | 1.359 |
| O3-C4 | 1.379 |
| C4=N5 | 1.253 |
| N5-C6 | 1.456 |
| C6-C7 | 1.523 |
| C7-C8 | 1.523 |
| C8-C9 | 1.525 |
| C9-C10 | 1.525 |
| C10-C11 | 1.538 |
| C11-C12 | 1.547 |
| C12-C13 | 1.542 |
| C13-C14 | 1.528 |
| C2-C15 | 1.481 |
| C15:C16 | 1.392 |
| C16:C17 | 1.384 |
| C17:C18 | 1.392 |
| C18:N19 | 1.335 |
| N19:C20 | 1.334 |
| C14-C6 | 1.531 |
| C20:C15 | 1.395 |
| C14-C10 | 1.536 |

| angle | value (degrees) |
| --- | --- |
| O1-C2-O3 | 124.2 |
| O1-C2-C15 | 124.5 |
| O3-C2-C15 | 111.4 |
| C2-O3-C4 | 117.2 |
| O3-C4-N5 | 117.7 |
| C4-N5-C6 | 116.5 |
| N5-C6-C7 | 109.1 |
| N5-C6-C14 | 108.6 |
| C7-C6-C14 | 111.2 |
| C6-C7-C8 | 110.7 |
| C7-C8-C9 | 110.7 |
| C8-C9-C10 | 112.4 |
| C9-C10-C11 | 115.3 |
| C9-C10-C14 | 114.3 |

O=C(O/C=N\[C@@H]1CCC[C@@H]2CCC[C@@H]21)c1cccnc1:

| bond | length (Å) |
| --- | --- |
| O1=C2 | 1.201 |
| C2-O3 | 1.361 |
| O3-C4 | 1.394 |
| C4=N5 | 1.253 |
| N5-C6 | 1.462 |
| C6-C7 | 1.522 |
| C7-C8 | 1.524 |
| C8-C9 | 1.524 |
| C9-C10 | 1.528 |
| C10-C11 | 1.528 |
| C11-C12 | 1.542 |
| C12-C13 | 1.547 |
| C13-C14 | 1.538 |
| C2-C15 | 1.482 |
| C15:C16 | 1.392 |
| C16:C17 | 1.384 |
| C17:C18 | 1.392 |
| C18:N19 | 1.335 |
| N19:C20 | 1.334 |
| C14-C6 | 1.530 |
| C20:C15 | 1.394 |
| C14-C10 | 1.535 |

| angle | value (degrees) |
| --- | --- |
| O1-C2-O3 | 124.1 |
| O1-C2-C15 | 124.5 |
| O3-C2-C15 | 111.3 |
| C2-O3-C4 | 117.5 |
| O3-C4-N5 | 122.1 |
| C4-N5-C6 | 119.7 |
| N5-C6-C7 | 109.2 |
| N5-C6-C14 | 109.6 |
| C7-C6-C14 | 112.3 |
| C6-C7-C8 | 110.6 |
| C7-C8-C9 | 110.4 |
| C8-C9-C10 | 111.6 |
| C9-C10-C11 | 112.0 |
| C9-C10-C14 | 111.6 |

N#CCC(=O)Cc1ccc(F)cc1:

| bond | length (Å) |
| --- | --- |
| N1#C2 | 1.156 |
| C2-C3 | 1.459 |
| C3-C4 | 1.534 |
| C4=O5 | 1.206 |
| C4-C6 | 1.512 |
| C6-C7 | 1.510 |
| C7:C8 | 1.393 |
| C8:C9 | 1.391 |
| C9:C10 | 1.382 |
| C10-F11 | 1.341 |
| C10:C12 | 1.384 |
| C12:C13 | 1.388 |
| C13:C7 | 1.396 |

| angle | value (degrees) |
| --- | --- |
| N1-C2-C3 | 177.8 |
| C2-C3-C4 | 113.4 |
| C3-C4-O5 | 119.3 |
| C3-C4-C6 | 117.5 |
| O5-C4-C6 | 123.2 |
| C4-C6-C7 | 110.2 |
| C6-C7-C8 | 121.4 |
| C6-C7-C13 | 119.5 |
| C8-C7-C13 | 119.1 |
| C7-C8-C9 | 120.8 |
| C8-C9-C10 | 118.5 |
| C9-C10-F11 | 118.9 |
| C9-C10-C12 | 122.3 |
| F11-C10-C12 | 118.8 |